## Computed geometry (gas phase, Å, at the energy minimum)

### O[C@@H]1CC(C(F)(F)F)(C(F)(F)F)C[C@]1(Cl)OCc1cnn[nH]1, C10H10ClF6N3O2

32
O[C@@H]1CC(C(F)(F)F)(C(F)(F)F)C[C@]1(Cl)OCc1cnn[nH]1
H 0.521 0.529 -4.768
H 0.349 -1.690 2.186
O 0.322 -0.460 -0.818
H 0.977 0.993 2.109
H -2.002 -0.890 0.433
H -0.307 -2.525 -0.395
C -1.462 -0.820 1.376
N 2.398 -1.155 -2.805
C 0.714 -0.411 0.509
N 2.725 -1.634 -4.012
C -0.100 -1.502 1.213
F -0.518 0.010 3.850
N 2.009 -0.994 -4.889
H 0.459 1.757 0.617
C 1.206 -0.108 -4.238
C -1.246 0.918 3.186
H -2.066 -1.283 2.150
H 2.820 -1.537 -1.975
Cl 2.493 -0.716 0.643
C 0.336 0.875 1.239
F -2.497 0.824 3.629
F -0.780 2.118 3.530
C 0.890 0.506 -1.712
H 0.107 1.194 -2.027
O -0.130 -2.717 0.532
F -3.358 1.287 1.126
C -2.079 1.581 0.910
C -1.138 0.660 1.683
H 1.670 1.068 -1.199
F -1.894 2.865 1.215
C 1.445 -0.199 -2.892
F -1.862 1.456 -0.407

Rotational constants (GHz): 0.506, 0.159, 0.140

### O[C@H]1C[C@@H](C(F)(F)F)C1, C5H7F3O

16
O[C@H]1C[C@@H](C(F)(F)F)C1
C -0.674 -0.382 -0.860
H 1.646 -1.634 -1.416
H 0.660 0.922 -1.989
C -0.998 0.079 1.677
C -0.486 0.553 0.353
F -2.336 0.016 1.693
F -0.627 0.896 2.671
F -0.546 -1.144 1.987
H -0.896 1.545 0.175
O 1.566 -0.856 -1.971
H -1.523 -0.216 -1.516
H -0.652 -1.425 -0.541
C 1.038 0.502 0.116
H 1.482 -0.322 0.676
H 1.618 1.406 0.274
C 0.727 0.060 -1.328

Rotational constants (GHz): 3.500, 0.952, 0.912

### O[C@H]1C[C@H](C(F)(F)F)C1, C5H7F3O

16
O[C@H]1C[C@H](C(F)(F)F)C1
H -0.509 -1.819 0.551
H -1.650 0.909 0.420
H -0.466 1.718 -2.619
C -0.160 -0.794 0.467
H 1.921 -0.368 -0.325
O -0.067 0.867 -2.428
H 0.833 -1.247 -1.425
F 1.257 -1.154 2.305
H -1.810 -0.305 -0.874
C 0.089 0.743 -1.034
H 0.505 1.653 -0.601
C 0.276 -0.371 1.837
C -1.113 0.212 -0.219
F -0.733 -0.432 2.716
F 0.739 0.890 1.863
C 0.888 -0.503 -0.633

Rotational constants (GHz): 3.539, 1.012, 0.963

### O[C@@H]1C[C@@H]([C@H](O)c2ccn[nH]2)[C@H]2C[C@H]3CCN[C@H]3[C@@H]21, C14H21N3O2

40
O[C@@H]1C[C@@H]([C@H](O)c2ccn[nH]2)[C@H]2C[C@H]3CCN[C@H]3[C@@H]21
H 3.503 5.168 -1.739
C 0.140 1.378 -0.114
H 0.227 1.243 -2.251
H -0.145 1.339 3.515
H -3.266 -1.428 0.237
C -0.275 -0.706 1.044
H -2.394 -0.059 -1.492
H -1.298 -3.250 -1.163
H -2.887 -4.016 1.316
C -0.938 0.312 0.126
C -2.163 -3.122 -0.510
H 1.067 -0.723 -1.577
H -3.055 -3.430 -1.053
C 0.930 1.216 -1.412
N 3.187 2.066 -1.988
C 1.043 1.260 1.152
H 1.188 -0.350 2.637
N 3.951 3.166 -2.092
H 3.567 1.156 -2.177
C 1.928 2.319 -1.578
H 1.002 4.260 -1.081
C -1.634 -0.572 -0.903
H 2.046 0.947 0.855
H 1.140 2.207 1.681
C 3.137 4.156 -1.740
H -0.318 2.367 -0.169
H -0.867 -3.353 2.441
H -1.725 0.786 0.719
H -0.924 -1.017 -1.608
C -2.232 -1.679 -0.001
C 0.424 0.175 2.059
H 0.505 -1.239 0.491
O -0.569 0.705 2.935
H -1.998 -1.353 2.166
O 1.682 0.005 -1.475
C 1.853 3.686 -1.402
C -1.390 -1.697 1.325
C -1.940 -3.917 0.769
N -0.957 -3.091 1.470
H -1.543 -4.915 0.589

Rotational constants (GHz): 0.876, 0.204, 0.186